**Deprotonation enthalpies, computed (isolated molecules, 298.15 K, from a machine-learned potential, ±0.02 eV)**

**C#Cc1c[nH]c2cc(OC)ccc12**

ion formed: atom; deprotonation enthalpy (eV)
C#Cc1c[n-]c2cc(OC)ccc12: N; 14.804
[C-]#Cc1c[nH]c2cc(OC)ccc12: C; 16.273

**N#CN1CCC(C=O)CC1**

N#CN1CC[C-](C=O)CC1: C; 15.201

**C#CC(C)(C)CSC**

[C-]#CC(C)(C)CSC: C; 16.216